# Vibrations, computed (isolated molecules, harmonic)

## Cn1nc(CN)c(C[C@@H]2CCC[C@@H]3SC[C@H]23)n1, C12H20N4S

Frequencies (harmonic, cm-1): 11, 41, 50, 56, 64, 113, 137, 152, 165, 198, 224, 251, 274, 293, 299, 323, 327, 398, 422, 472, 485, 525, 540, 609, 643, 669, 696, 702, 718, 781, 798, 813, 860, 872, 895, 915, 920, 940, 965, 1005, 1013, 1031, 1046, 1058, 1058, 1080, 1096, 1115, 1126, 1137, 1151, 1158, 1178, 1188, 1209, 1216, 1241, 1252, 1277, 1306, 1312, 1318, 1340, 1354, 1363, 1369, 1374, 1377, 1379, 1399, 1412, 1422, 1444, 1452, 1481, 1488, 1492, 1495, 1496, 1507, 1511, 1518, 1544, 1564, 1656, 3005, 3020, 3021, 3021, 3032, 3035, 3056, 3061, 3065, 3067, 3077, 3077, 3079, 3083, 3096, 3146, 3150, 3186, 3492, 3579
Zero-point energy: 843 kJ/mol
Entropy at 298.15 K (vibrations below 60 cm^-1 counted as 60): 550.9 J/(mol K)
Rotational constants (GHz): 0.637, 0.288, 0.230

## Cn1nc(CN)c(C[C@@H]2CCC[C@H]3SC[C@H]23)n1, C12H20N4S

Frequencies (harmonic, cm-1): 21, 32, 58, 70, 80, 136, 138, 156, 189, 214, 235, 248, 285, 288, 308, 342, 348, 392, 415, 450, 462, 503, 556, 599, 648, 664, 676, 713, 751, 756, 808, 824, 850, 869, 875, 897, 933, 943, 978, 1001, 1011, 1031, 1040, 1067, 1073, 1080, 1092, 1103, 1138, 1148, 1152, 1177, 1183, 1192, 1210, 1223, 1245, 1253, 1279, 1292, 1300, 1326, 1345, 1356, 1365, 1367, 1376, 1379, 1392, 1397, 1418, 1425, 1447, 1452, 1489, 1495, 1495, 1497, 1500, 1506, 1517, 1522, 1539, 1557, 1658, 3010, 3017, 3022, 3032, 3034, 3040, 3044, 3046, 3055, 3066, 3070, 3080, 3092, 3094, 3121, 3150, 3160, 3186, 3498, 3586
Zero-point energy: 845 kJ/mol
Entropy at 298.15 K (vibrations below 60 cm^-1 counted as 60): 542.7 J/(mol K)
Rotational constants (GHz): 0.648, 0.294, 0.277

## Cn1nc(CO[C@@H]2C[C@@H](NN)[C@@H](OC(F)(F)F)O2)cc1C(F)F, C11H15F5N4O3

Frequencies (harmonic, cm-1): 12, 15, 23, 33, 46, 61, 64, 73, 84, 113, 122, 128, 168, 182, 183, 211, 228, 244, 280, 301, 324, 342, 361, 414, 435, 458, 465, 484, 533, 541, 578, 584, 612, 637, 654, 677, 706, 717, 739, 774, 786, 816, 825, 827, 864, 901, 914, 941, 988, 1006, 1011, 1036, 1042, 1056, 1080, 1086, 1098, 1103, 1122, 1136, 1155, 1156, 1173, 1189, 1210, 1239, 1242, 1278, 1289, 1297, 1306, 1321, 1323, 1337, 1358, 1372, 1376, 1379, 1393, 1398, 1416, 1430, 1437, 1464, 1489, 1500, 1503, 1508, 1510, 1522, 1542, 1607, 1678, 3067, 3068, 3069, 3081, 3102, 3122, 3123, 3133, 3153, 3158, 3184, 3262, 3464, 3486, 3586
Zero-point energy: 758 kJ/mol
Entropy at 298.15 K (vibrations below 60 cm^-1 counted as 60): 661.6 J/(mol K)
Rotational constants (GHz): 0.508, 0.098, 0.090

## Cn1nc(CO[C@@H]2C[C@H](NN)[C@@H](OC(F)(F)F)O2)cc1C(F)F, C11H15F5N4O3

Frequencies (harmonic, cm-1): 15, 17, 22, 27, 46, 54, 57, 72, 77, 110, 118, 150, 167, 171, 197, 219, 236, 266, 293, 305, 312, 345, 354, 372, 390, 446, 467, 498, 520, 537, 566, 585, 627, 637, 659, 676, 694, 733, 777, 790, 805, 816, 823, 862, 888, 890, 924, 948, 977, 989, 1011, 1021, 1036, 1052, 1064, 1085, 1091, 1103, 1127, 1130, 1138, 1152, 1174, 1187, 1195, 1211, 1239, 1271, 1281, 1293, 1300, 1313, 1327, 1337, 1348, 1355, 1386, 1389, 1398, 1405, 1420, 1428, 1436, 1466, 1487, 1493, 1494, 1506, 1509, 1539, 1546, 1604, 1675, 3047, 3063, 3077, 3085, 3090, 3126, 3129, 3136, 3140, 3156, 3177, 3275, 3462, 3479, 3580
Zero-point energy: 757 kJ/mol
Entropy at 298.15 K (vibrations below 60 cm^-1 counted as 60): 659.9 J/(mol K)
Rotational constants (GHz): 0.304, 0.181, 0.142

## Cn1nc(CO[C@@H]2C[C@H](NN)[C@H](OC(F)(F)F)O2)cc1C(F)F, C11H15F5N4O3

Frequencies (harmonic, cm-1): 10, 21, 25, 35, 42, 58, 61, 78, 82, 112, 117, 149, 168, 181, 193, 216, 238, 243, 286, 314, 325, 350, 354, 408, 435, 450, 470, 506, 526, 552, 565, 581, 608, 635, 646, 661, 689, 705, 743, 763, 785, 818, 825, 830, 856, 888, 919, 966, 982, 999, 1005, 1036, 1042, 1051, 1076, 1088, 1099, 1106, 1127, 1153, 1156, 1166, 1178, 1185, 1215, 1240, 1243, 1273, 1286, 1296, 1306, 1322, 1326, 1345, 1355, 1370, 1377, 1378, 1394, 1396, 1426, 1431, 1440, 1465, 1493, 1497, 1500, 1507, 1515, 1521, 1540, 1611, 1679, 3042, 3057, 3067, 3075, 3086, 3123, 3123, 3139, 3149, 3150, 3182, 3263, 3464, 3484, 3584
Zero-point energy: 758 kJ/mol
Entropy at 298.15 K (vibrations below 60 cm^-1 counted as 60): 656.8 J/(mol K)
Rotational constants (GHz): 0.393, 0.175, 0.142